**Computed torsional energies (gas phase, the rest relaxed at each angle, atoms numbered as in the SMILES, hydrogens last, from a machine-learned potential, ±0.4 kJ/mol)**

C=C(C1CC1)N(C)C

C1-C2-N6-C7 angle (degrees): torsional energy (kJ/mol)
- -165: 5
- -150: 1
- -135: 0
- -120: 3
- -105: 10
- -90: 23
- -75: 26
- -60: 21
- -45: 16
- -30: 9
- -15: 2
- 0: 0
- 15: 2
- 30: 9
- 45: 16
- 60: 21
- 75: 26
- 90: 23
- 105: 10
- 120: 3
- 135: 0
- 150: 1
- 165: 5
- 180: 11

C[S@@](=O)[C@@H]1C=CC=CC1=O

C1-S2-C4-C5 angle (degrees): torsional energy (kJ/mol)
- -165: 0
- -150: 1
- -135: 6
- -120: 13
- -105: 16
- -90: 14
- -75: 11
- -60: 10
- -45: 13
- -30: 19
- -15: 26
- 0: 31
- 15: 29
- 30: 24
- 45: 20
- 60: 16
- 75: 12
- 90: 13
- 105: 17
- 120: 19
- 135: 18
- 150: 14
- 165: 8
- 180: 3

C/C=C/C(=O)O

C2-C3-C4-O5 angle (degrees): torsional energy (kJ/mol)
- -165: 2
- -150: 5
- -135: 11
- -120: 18
- -105: 25
- -90: 28
- -75: 24
- -60: 18
- -45: 11
- -30: 5
- -15: 1
- 0: 0
- 15: 1
- 30: 5
- 45: 11
- 60: 18
- 75: 24
- 90: 28
- 105: 25
- 120: 18
- 135: 11
- 150: 5
- 165: 2
- 180: 1

CC[C@@H]1CSCS1

C1-C2-C3-C4 angle (degrees): torsional energy (kJ/mol)
- -165: 1
- -150: 5
- -135: 10
- -120: 13
- -105: 10
- -90: 5
- -75: 2
- -60: 1
- -45: 4
- -30: 10
- -15: 17
- 0: 22
- 15: 22
- 30: 17
- 45: 12
- 60: 9
- 75: 9
- 90: 13
- 105: 17
- 120: 18
- 135: 15
- 150: 9
- 165: 3
- 180: 0

COn1cccc1

C1-O2-N3-C4 angle (degrees): torsional energy (kJ/mol)
- -165: 15
- -150: 11
- -135: 7
- -120: 4
- -105: 1
- -90: 0
- -75: 1
- -60: 5
- -45: 10
- -30: 13
- -15: 16
- 0: 16
- 15: 16
- 30: 13
- 45: 10
- 60: 5
- 75: 1
- 90: 0
- 105: 1
- 120: 4
- 135: 7
- 150: 11
- 165: 15
- 180: 16

CC(=O)Nc1ccno1

C2-N4-C5-C6 angle (degrees): torsional energy (kJ/mol)
- -165: 27
- -150: 26
- -135: 25
- -120: 24
- -105: 22
- -90: 21
- -75: 19
- -60: 14
- -45: 8
- -30: 4
- -15: 1
- 0: 0
- 15: 1
- 30: 4
- 45: 8
- 60: 14
- 75: 19
- 90: 21
- 105: 22
- 120: 24
- 135: 25
- 150: 26
- 165: 27
- 180: 27